Conformers of C=CC(=O)NC(=O)C[C@](C)(OC)c1cc[nH]n1, calculated (isolated molecules, atoms numbered as in the SMILES, hydrogens last, machine-learned potential, ±0.4 kJ/mol):

{"conformer": "1", "shape": "C1-C2-C3-O4 -2°; C2-C3-N5-C6 -6°; C3-N5-C6-O7 6°; N5-C6-C8-C9 79°; C6-C8-C9-C10 168°; hydrogen bond N5-H···N17 2.12 Å", "relative_energy_kj_per_mol": 0.0}
{"conformer": "2", "shape": "C1-C2-C3-O4 3°; C2-C3-N5-C6 12°; C3-N5-C6-O7 -5°; N5-C6-C8-C9 -88°; C6-C8-C9-C10 -59°; hydrogen bond N5-H···N17 2.15 Å", "relative_energy_kj_per_mol": 3.4}
{"conformer": "3", "shape": "C1-C2-C3-O4 1°; C2-C3-N5-C6 14°; C3-N5-C6-O7 -6°; N5-C6-C8-C9 -58°; C6-C8-C9-C10 -173°; hydrogen bond N5-H···O11 1.97 Å", "relative_energy_kj_per_mol": 5.8}
{"conformer": "4", "shape": "C1-C2-C3-O4 1°; C2-C3-N5-C6 178°; C3-N5-C6-O7 178°; N5-C6-C8-C9 -169°; C6-C8-C9-C10 -63°", "relative_energy_kj_per_mol": 12.5}
{"conformer": "5", "shape": "C1-C2-C3-O4 -1°; C2-C3-N5-C6 -180°; C3-N5-C6-O7 179°; N5-C6-C8-C9 -177°; C6-C8-C9-C10 -67°", "relative_energy_kj_per_mol": 15.1}